Vibrations of Oc1ncc(Cl)nn1, C3H2ClN3O, computed (gas phase, harmonic):

Harmonic vibrations (cm^-1): 102, 268, 332, 413, 414, 472, 528, 575, 651, 713, 814, 879, 970, 1061, 1098, 1168, 1234, 1344, 1392, 1477, 1575, 1602, 3197, 3784
Zero-point energy: 156 kJ/mol
Entropy at 298.15 K (vibrations below 60 cm^-1 counted as 60): 335.7 J/(mol K)
Rotational constants (GHz): 6.151, 1.071, 0.912